# Conformers, computed (gas phase, atoms numbered as in the SMILES, hydrogens last, ±0.1 kcal/mol)

## O=[N+]([O-])COCO

conformer	shape	relative energy (kcal/mol)
1	O1-N2-C4-O5 -3°; N2-C4-O5-C6 92°; C4-O5-C6-O7 -51°; O5-C6-O7-H12 -56°; hydrogen bond O7-H···O1 2.28 Å	0.00
2	O1-N2-C4-O5 -173°; N2-C4-O5-C6 -83°; C4-O5-C6-O7 -67°; O5-C6-O7-H12 -68°	0.36
3	O1-N2-C4-O5 33°; N2-C4-O5-C6 -75°; C4-O5-C6-O7 -14°; O5-C6-O7-H12 85°; hydrogen bond O7-H···O1 2.27 Å	1.96

## NC(=O)CN(C=O)CCC(=O)O

conformer	shape	relative energy (kcal/mol)
1	H13-N1-C2-O3 170°; N1-C2-C4-N5 76°; C2-C4-N5-C6 -86°; C4-N5-C6-O7 0°; C4-N5-C8-C9 79°; hydrogen bond N1-H···O7 2.09 Å	0.00
2	H13-N1-C2-O3 -5°; N1-C2-C4-N5 -73°; C2-C4-N5-C6 85°; C4-N5-C6-O7 -3°; C4-N5-C8-C9 69°; hydrogen bond N1-H···O7 2.05 Å	0.09
3	H13-N1-C2-O3 -6°; N1-C2-C4-N5 -83°; C2-C4-N5-C6 82°; C4-N5-C6-O7 -3°; C4-N5-C8-C9 52°; hydrogen bond N1-H···O7 2.04 Å; hydrogen bond O12-H···O3 1.71 Å	0.37
4	H13-N1-C2-O3 -7°; N1-C2-C4-N5 -65°; C2-C4-N5-C6 82°; C4-N5-C6-O7 -7°; C4-N5-C8-C9 97°; hydrogen bond N1-H···O7 1.97 Å; hydrogen bond O12-H···O3 2.03 Å	0.71
5	H13-N1-C2-O3 -5°; N1-C2-C4-N5 -74°; C2-C4-N5-C6 85°; C4-N5-C6-O7 0°; C4-N5-C8-C9 -74°; hydrogen bond N1-H···O7 2.09 Å	1.57

## CC(C)(C)[C@H]1CCN(Br)C(=O)C1

conformer	shape	relative energy (kcal/mol)
1	C1-C2-C5-C6 -178°	0.00
2	C1-C2-C5-C6 -68°	2.73
3	C1-C2-C5-C6 -71°	3.10

## CS(=O)(=O)CC(=O)OCCl

conformer	shape	relative energy (kcal/mol)
1	C1-S2-C5-C6 -71°; S2-C5-C6-O7 70°; C5-C6-O8-C9 178°; C6-O8-C9-Cl10 84°	0.00
2	C1-S2-C5-C6 68°; S2-C5-C6-O7 -73°; C5-C6-O8-C9 -176°; C6-O8-C9-Cl10 82°	0.73
3	C1-S2-C5-C6 -71°; S2-C5-C6-O7 71°; C5-C6-O8-C9 176°; C6-O8-C9-Cl10 178°	1.82
4	C1-S2-C5-C6 72°; S2-C5-C6-O7 -71°; C5-C6-O8-C9 -177°; C6-O8-C9-Cl10 -164°	1.86
5	C1-S2-C5-C6 81°; S2-C5-C6-O7 113°; C5-C6-O8-C9 176°; C6-O8-C9-Cl10 -176°	2.45

## C#CCC=C=COc1ccccc1

conformer	shape	relative energy (kcal/mol)
1	C2-C3-C4-C5 -121°; C5-C6-O7-C8 0°; C6-O7-C8-C9 82°	0.00
2	C2-C3-C4-C5 -124°; C5-C6-O7-C8 -143°; C6-O7-C8-C9 -157°	0.18
3	C2-C3-C4-C5 -124°; C5-C6-O7-C8 143°; C6-O7-C8-C9 159°	0.20

## COc1ccc(-c2cc(-c3cccs3)on2)cc1

conformer	shape	relative energy (kcal/mol)
1	C1-O2-C3-C4 -180°; C5-C6-C7-C8 180°; C8-C9-C10-C11 180°	0.00
2	C1-O2-C3-C4 0°; C5-C6-C7-C8 179°; C8-C9-C10-C11 -180°	0.01
3	C1-O2-C3-C4 180°; C5-C6-C7-C8 0°; C8-C9-C10-C11 -1°	0.41
4	C1-O2-C3-C4 180°; C5-C6-C7-C8 -175°; C8-C9-C10-C11 0°	0.43